Calculated bond dissociation enthalpies (isolated molecules, 298.15 K, ±0.6 kcal/mol)

**C=CC(OC(=O)CC=O)N(C)C**

{"bond": "C-H", "radicals_formed": "[CH]=CC(OC(=O)CC=O)N(C)C + hydrogen atom, [H]", "bond_dissociation_enthalpy_kcal_per_mol": 111.9}
{"bond": "C-H", "radicals_formed": "C=[C]C(OC(=O)CC=O)N(C)C + hydrogen atom, [H]", "bond_dissociation_enthalpy_kcal_per_mol": 110.0}
{"bond": "C-O", "radicals_formed": "C=CC([O])N(C)C + O=[C]CC=O", "bond_dissociation_enthalpy_kcal_per_mol": 101.0}
{"bond": "C-C", "radicals_formed": "vinyl radical, [CH]=C + CN(C)[CH]OC(=O)CC=O", "bond_dissociation_enthalpy_kcal_per_mol": 97.9}
{"bond": "C-H", "radicals_formed": "[CH2]N(C)C(C=C)OC(=O)CC=O + hydrogen atom, [H]", "bond_dissociation_enthalpy_kcal_per_mol": 95.5}
{"bond": "C-H", "radicals_formed": "C=CC(OC(=O)[CH]C=O)N(C)C + hydrogen atom, [H]", "bond_dissociation_enthalpy_kcal_per_mol": 92.3}
{"bond": "C-H", "radicals_formed": "C=CC(OC(=O)C[C]=O)N(C)C + hydrogen atom, [H]", "bond_dissociation_enthalpy_kcal_per_mol": 89.6}
{"bond": "C-H", "radicals_formed": "C=C[C](OC(=O)CC=O)N(C)C + hydrogen atom, [H]", "bond_dissociation_enthalpy_kcal_per_mol": 84.5}
{"bond": "C-C", "radicals_formed": "C=CC(O[C]=O)N(C)C + [CH2]C=O", "bond_dissociation_enthalpy_kcal_per_mol": 83.0}
{"bond": "C-N", "radicals_formed": "C=CC([N]C)OC(=O)CC=O + methyl radical, [CH3]", "bond_dissociation_enthalpy_kcal_per_mol": 82.6}
{"bond": "C-C", "radicals_formed": "[CH2]C(=O)OC(C=C)N(C)C + formyl radical, [CH]=O", "bond_dissociation_enthalpy_kcal_per_mol": 78.3}
{"bond": "C-O", "radicals_formed": "C=C[CH]N(C)C + [O]C(=O)CC=O", "bond_dissociation_enthalpy_kcal_per_mol": 75.4}
{"bond": "C-N", "radicals_formed": "C=C[CH]OC(=O)CC=O + C[N]C", "bond_dissociation_enthalpy_kcal_per_mol": 69.4}

**C=CC(OC(=O)CCC#N)C1CCC1**

{"bond": "C-C", "radicals_formed": "[CH2]CC(=O)OC(C=C)C1CCC1 + [C]#N", "bond_dissociation_enthalpy_kcal_per_mol": 120.7}
{"bond": "C-H", "radicals_formed": "[CH]=CC(OC(=O)CCC#N)C1CCC1 + hydrogen atom, [H]", "bond_dissociation_enthalpy_kcal_per_mol": 111.7}
{"bond": "C-H", "radicals_formed": "C=[C]C(OC(=O)CCC#N)C1CCC1 + hydrogen atom, [H]", "bond_dissociation_enthalpy_kcal_per_mol": 109.6}
{"bond": "C-O", "radicals_formed": "C=CC([O])C1CCC1 + N#CCC[C]=O", "bond_dissociation_enthalpy_kcal_per_mol": 101.2}
{"bond": "C-H", "radicals_formed": "C=CC(OC(=O)CCC#N)C1[CH]CC1 + hydrogen atom, [H]", "bond_dissociation_enthalpy_kcal_per_mol": 101.0}
{"bond": "C-H", "radicals_formed": "C=CC(OC(=O)CCC#N)C1C[CH]C1 + hydrogen atom, [H]", "bond_dissociation_enthalpy_kcal_per_mol": 100.1}
{"bond": "C-H", "radicals_formed": "C=CC(OC(=O)CCC#N)[C]1CCC1 + hydrogen atom, [H]", "bond_dissociation_enthalpy_kcal_per_mol": 99.3}
{"bond": "C-C", "radicals_formed": "vinyl radical, [CH]=C + N#CCCC(=O)O[CH]C1CCC1", "bond_dissociation_enthalpy_kcal_per_mol": 98.4}
{"bond": "C-H", "radicals_formed": "C=CC(OC(=O)[CH]CC#N)C1CCC1 + hydrogen atom, [H]", "bond_dissociation_enthalpy_kcal_per_mol": 96.2}
{"bond": "C-C", "radicals_formed": "C=CC(O[C]=O)C1CCC1 + [CH2]CC#N", "bond_dissociation_enthalpy_kcal_per_mol": 93.7}
{"bond": "C-H", "radicals_formed": "C=CC(OC(=O)C[CH]C#N)C1CCC1 + hydrogen atom, [H]", "bond_dissociation_enthalpy_kcal_per_mol": 93.3}
{"bond": "C-H", "radicals_formed": "C=C[C](OC(=O)CCC#N)C1CCC1 + hydrogen atom, [H]", "bond_dissociation_enthalpy_kcal_per_mol": 84.9}
{"bond": "C-C", "radicals_formed": "[CH2]C(=O)OC(C=C)C1CCC1 + [CH2]C#N", "bond_dissociation_enthalpy_kcal_per_mol": 79.8}
{"bond": "C-O", "radicals_formed": "C=C[CH]C1CCC1 + N#CCCC([O])=O", "bond_dissociation_enthalpy_kcal_per_mol": 78.1}
{"bond": "C-C", "radicals_formed": "C=C[CH]OC(=O)CCC#N + [CH]1CCC1", "bond_dissociation_enthalpy_kcal_per_mol": 76.3}